Conformers of c1cc2c(c(Cc3ccc4cccnc4c3)c1)SCC2 (calculated, isolated molecules, atoms numbered as in the SMILES, hydrogens last, machine-learned potential, ±0.4 kJ/mol):

conformer,shape,ΔE (kJ/mol)
1,C4-C5-C6-C7 64°; C5-C6-C7-C8 51°,0.0
2,C4-C5-C6-C7 68°; C5-C6-C7-C8 -150°,1.7
3,C4-C5-C6-C7 103°; C5-C6-C7-C8 -63°,1.8
4,C4-C5-C6-C7 149°; C5-C6-C7-C8 -66°,2.6
5,C4-C5-C6-C7 73°; C5-C6-C7-C8 49°,3.0